Acidities of CC(=O)NC(=CF)C1CCCC1(S)OCN(O)C(F)F (calculated, isolated molecules, 298.15 K, from a machine-learned potential, ±0.7 kcal/mol):

{"ion_formed": "CC(=O)NC(=CF)C1CCCC1([S-])OCN(O)C(F)F", "atom": "S", "deprotonation_enthalpy_kcal_per_mol": 328.7}
{"ion_formed": "CC(=O)NC(=CF)C1CCCC1(S)OCN([O-])C(F)F", "atom": "O", "deprotonation_enthalpy_kcal_per_mol": 333.4}
{"ion_formed": "CC(=O)[N-]C(=CF)C1CCCC1(S)OCN(O)C(F)F", "atom": "N", "deprotonation_enthalpy_kcal_per_mol": 342.6}
{"ion_formed": "[CH2-]C(=O)NC(=CF)C1CCCC1(S)OCN(O)C(F)F", "atom": "C", "deprotonation_enthalpy_kcal_per_mol": 357.0}